**Conformers (computed, isolated molecules, atoms numbered as in the SMILES, hydrogens last, from a machine-learned potential, ±0.4 kJ/mol)**

C=C/C=C/COC(C=C)C=C:

conformer	shape	ΔE (kJ/mol)
1	C1-C2-C3-C4 -179°; C3-C4-C5-O6 -122°; C4-C5-O6-C7 67°; C5-O6-C7-C8 -170°; O6-C7-C8-C9 -3°	0.0
2	C1-C2-C3-C4 -179°; C3-C4-C5-O6 -6°; C4-C5-O6-C7 -81°; C5-O6-C7-C8 -79°; O6-C7-C8-C9 121°	1.2
3	C1-C2-C3-C4 -180°; C3-C4-C5-O6 -125°; C4-C5-O6-C7 -174°; C5-O6-C7-C8 169°; O6-C7-C8-C9 3°	3.2
4	C1-C2-C3-C4 180°; C3-C4-C5-O6 -124°; C4-C5-O6-C7 -177°; C5-O6-C7-C8 -165°; O6-C7-C8-C9 -141°	5.3
5	C1-C2-C3-C4 -180°; C3-C4-C5-O6 -3°; C4-C5-O6-C7 169°; C5-O6-C7-C8 -80°; O6-C7-C8-C9 -11°	5.3

C=C/C=C\COC(C=C)C=C:

conformer	shape	ΔE (kJ/mol)
1	C1-C2-C3-C4 -179°; C3-C4-C5-O6 119°; C4-C5-O6-C7 -72°; C5-O6-C7-C8 -72°; O6-C7-C8-C9 125°	0.0
2	C1-C2-C3-C4 -179°; C3-C4-C5-O6 119°; C4-C5-O6-C7 -72°; C5-O6-C7-C8 -71°; O6-C7-C8-C9 124°	2.3
3	C1-C2-C3-C4 -179°; C3-C4-C5-O6 -117°; C4-C5-O6-C7 72°; C5-O6-C7-C8 -157°; O6-C7-C8-C9 3°	5.7
4	C1-C2-C3-C4 -178°; C3-C4-C5-O6 -130°; C4-C5-O6-C7 -180°; C5-O6-C7-C8 70°; O6-C7-C8-C9 -122°	7.1
5	C1-C2-C3-C4 -178°; C3-C4-C5-O6 -134°; C4-C5-O6-C7 175°; C5-O6-C7-C8 159°; O6-C7-C8-C9 -129°	7.4

CC#CC[C@H](Cl)c1ccc(C#N)cc1:

conformer	shape	ΔE (kJ/mol)
1	C3-C4-C5-Cl6 -176°; C4-C5-C7-C8 -108°	0.0
2	C3-C4-C5-Cl6 66°; C4-C5-C7-C8 -94°	4.2
3	C3-C4-C5-Cl6 -62°; C4-C5-C7-C8 -110°	4.7
4	C3-C4-C5-Cl6 61°; C4-C5-C7-C8 -178°	9.6

COC[C@H]1C[N@]1C(F)(F)F:

conformer	shape	ΔE (kJ/mol)
1	C1-O2-C3-C4 177°; O2-C3-C4-C5 90°; C5-N6-C7-F8 -33°	0.0
2	C1-O2-C3-C4 75°; O2-C3-C4-C5 -161°; C5-N6-C7-F8 86°	0.5
3	C1-O2-C3-C4 -180°; O2-C3-C4-C5 -161°; C5-N6-C7-F8 -36°	1.8
4	C1-O2-C3-C4 -72°; O2-C3-C4-C5 98°; C5-N6-C7-F8 -33°	3.2

C=C(B(O)O)c1nc(S(=O)(=O)[C@]2(O)C[C@]3(F)CCSC[C@H]3N2)n[nH]1:

conformer	shape	ΔE (kJ/mol)
1	C1-C2-B3-O4 -5°; C2-B3-O4-H27 -1°; C2-B3-O5-H28 -180°; C1-C2-C6-N7 3°; N7-C8-S9-O10 -27°; C14 on C15 equatorial; F16 on C15 axial; N22 on C21 equatorial; hydrogen bond N24-H···O5 2.05 Å	0.0
2	C1-C2-B3-O4 -179°; C2-B3-O4-H27 -180°; C2-B3-O5-H28 -180°; C1-C2-C6-N7 -3°; N7-C8-S9-O10 -176°; C14 on C15 equatorial; F16 on C15 axial; N22 on C21 equatorial; hydrogen bond N22-H···N7 2.24 Å; hydrogen bond N24-H···O4 2.09 Å	8.7
3	C1-C2-B3-O4 139°; C2-B3-O4-H27 -15°; C2-B3-O5-H28 -6°; C1-C2-C6-N7 -7°; N7-C8-S9-O10 -28°; C14 on C15 equatorial; F16 on C15 axial; N22 on C21 equatorial	28.8
4	C1-C2-B3-O4 -1°; C2-B3-O4-H27 -180°; C2-B3-O5-H28 180°; C1-C2-C6-N7 1°; N7-C8-S9-O10 -41°; C14 on C15 equatorial; F16 on C15 axial; N22 on C21 equatorial; hydrogen bond N24-H···O5 2.09 Å	36.4

C=C(B(O)O)c1nc(S(=O)(=O)[C@]2(O)C[C@]3(F)CCSC[C@@H]3N2)n[nH]1:

conformer	shape	ΔE (kJ/mol)
1	C1-C2-B3-O4 0°; C2-B3-O4-H27 -180°; C2-B3-O5-H28 0°; C1-C2-C6-N7 -178°; N7-C8-S9-O10 -53°; hydrogen bond O5-H···N7 1.92 Å	0.0
2	C1-C2-B3-O4 1°; C2-B3-O4-H27 180°; C2-B3-O5-H28 179°; C1-C2-C6-N7 -1°; N7-C8-S9-O10 177°; hydrogen bond O13-H···O10 2.20 Å; hydrogen bond N24-H···O5 2.10 Å	22.3
3	C1-C2-B3-O4 -180°; C2-B3-O4-H27 180°; C2-B3-O5-H28 -180°; C1-C2-C6-N7 -1°; N7-C8-S9-O10 -149°; hydrogen bond O13-H···N7 1.92 Å; hydrogen bond N24-H···O4 2.08 Å	26.8
4	C1-C2-B3-O4 174°; C2-B3-O4-H27 -180°; C2-B3-O5-H28 -2°; C1-C2-C6-N7 3°; N7-C8-S9-O10 -40°; hydrogen bond N24-H···O4 2.06 Å	30.0
5	C1-C2-B3-O4 1°; C2-B3-O4-H27 -180°; C2-B3-O5-H28 180°; C1-C2-C6-N7 -1°; N7-C8-S9-O10 145°; hydrogen bond N24-H···O5 2.10 Å	32.0